**Computed conformers (isolated molecules, atoms numbered as in the SMILES, hydrogens last, ±0.1 kcal/mol)**

N[C@@H]1C=CCC[C@@H]1c1ccc([N+](=O)[O-])cc1

conformer: shape | relative energy (kcal/mol)
1: H17-N1-C2-C3 -36°; C6-C7-C8-C9 -39°; C10-C11-N12-O13 179° | 0.00
2: H17-N1-C2-C3 -179°; C6-C7-C8-C9 156°; C10-C11-N12-O13 -179° | 0.01
3: H17-N1-C2-C3 68°; C6-C7-C8-C9 98°; C10-C11-N12-O13 -179° | 1.57

N[C@@H]1C=CCC[C@H]1c1ccc([N+](=O)[O-])cc1

1: H17-N1-C2-C3 62°; C6-C7-C8-C9 60°; C10-C11-N12-O13 0° | 0.00
2: H17-N1-C2-C3 -173°; C6-C7-C8-C9 57°; C10-C11-N12-O13 2° | 0.38

N[C@@H]1CCC=C[C@@H]1Br

1: H9-N1-C2-C3 63° | 0.00
2: H9-N1-C2-C3 70° | 0.81
3: H9-N1-C2-C3 -65° | 1.91
4: H9-N1-C2-C3 -64° | 2.37
5: H9-N1-C2-C3 68° | 4.17

18
N[C@@H]1CCC=C[C@@H]1Br conformer 1, 0.00 kcal/mol
N -0.793 2.143 -0.617
C -0.596 0.774 -0.170
C 0.413 0.566 0.954
C 0.350 -0.871 1.463
C 0.300 -1.859 0.336
C 0.041 -1.526 -0.931
C -0.261 -0.129 -1.346
Br 1.313 0.557 -2.346
H 0.070 2.507 -1.003
H -1.040 2.728 0.170
H -1.569 0.410 0.182
H 1.413 0.788 0.575
H 0.206 1.266 1.764
H -0.537 -1.005 2.092
H 1.206 -1.091 2.102
H 0.482 -2.900 0.575
H 0.046 -2.279 -1.708
H -1.046 -0.081 -2.095

18
N[C@@H]1CCC=C[C@@H]1Br conformer 2, 0.81 kcal/mol
N 1.316 1.178 0.677
C -0.071 0.776 0.850
C -0.128 -0.708 1.212
C 0.485 -1.562 0.106
C 0.017 -1.132 -1.253
C -0.647 0.006 -1.478
C -0.973 0.963 -0.376
Br -0.846 2.804 -1.051
H 1.699 0.755 -0.160
H 1.363 2.178 0.530
H -0.481 1.366 1.669
H 0.400 -0.863 2.152
H -1.170 -0.999 1.359
H 1.577 -1.509 0.151
H 0.235 -2.612 0.260
H 0.228 -1.786 -2.090
H -0.982 0.258 -2.475
H -2.020 0.888 -0.086

18
N[C@@H]1CCC=C[C@@H]1Br conformer 3, 1.91 kcal/mol
N 0.354 -1.725 0.410
C -0.411 -0.886 -0.503
C 0.552 0.048 -1.236
C 1.362 0.887 -0.252
C 0.493 1.482 0.813
C -0.754 1.075 1.054
C -1.401 -0.008 0.252
Br -2.553 -1.100 1.418
H 0.969 -2.329 -0.119
H -0.267 -2.321 0.943
H -0.981 -1.465 -1.239
H -0.025 0.701 -1.894
H 1.214 -0.543 -1.871
H 2.128 0.272 0.224
H 1.884 1.683 -0.786
H 0.908 2.279 1.417
H -1.351 1.545 1.823
H -2.120 0.405 -0.452

18
N[C@@H]1CCC=C[C@@H]1Br conformer 4, 2.37 kcal/mol
N -1.995 0.871 0.811
C -0.724 0.601 0.161
C -0.789 -0.704 -0.613
C 0.483 -0.898 -1.430
C 1.711 -0.570 -0.636
C 1.688 0.076 0.533
C 0.426 0.565 1.157
Br 0.029 -0.579 2.715
H -2.715 1.009 0.114
H -1.950 1.715 1.368
H -0.431 1.396 -0.545
H -0.917 -1.518 0.102
H -1.665 -0.701 -1.264
H 0.459 -0.264 -2.323
H 0.548 -1.924 -1.794
H 2.667 -0.878 -1.042
H 2.606 0.260 1.075
H 0.568 1.543 1.612

N[C@@H]1CCC=C[C@H]1Br

1: H9-N1-C2-C3 -62° | 0.00
2: H9-N1-C2-C3 -174° | 0.58
3: H9-N1-C2-C3 56° | 1.30
4: H9-N1-C2-C3 53° | 2.83

18
N[C@@H]1CCC=C[C@H]1Br conformer 1, 0.00 kcal/mol
N -0.572 -0.786 -2.092
C 0.047 -0.185 -0.921
C 0.185 -1.220 0.187
C 0.919 -0.629 1.384
C 0.362 0.714 1.753
C -0.436 1.422 0.950
C -0.826 0.946 -0.411
Br -0.720 2.463 -1.667
H 0.011 -1.533 -2.447
H -0.654 -0.099 -2.832
H 1.042 0.235 -1.122
H -0.814 -1.553 0.479
H 0.716 -2.092 -0.198
H 0.850 -1.301 2.241
H 1.985 -0.530 1.162
H 0.615 1.118 2.725
H -0.836 2.373 1.272
H -1.874 0.657 -0.464

18
N[C@@H]1CCC=C[C@H]1Br conformer 2, 0.58 kcal/mol
N -0.934 -0.572 -1.610
C -1.105 0.103 -0.326
C -0.208 1.332 -0.266
C 1.263 0.943 -0.363
C 1.593 -0.227 0.514
C 0.670 -1.015 1.075
C -0.790 -0.827 0.848
Br -1.611 -0.134 2.510
H -1.593 -1.334 -1.701
H -0.008 -0.977 -1.679
H -2.148 0.411 -0.257
H -0.386 1.843 0.681
H -0.478 2.011 -1.073
H 1.892 1.790 -0.086
H 1.530 0.706 -1.398
H 2.639 -0.440 0.695
H 0.968 -1.831 1.720
H -1.295 -1.781 0.717

18
N[C@@H]1CCC=C[C@H]1Br conformer 3, 1.30 kcal/mol
N 0.471 0.498 -1.838
C 1.015 0.259 -0.499
C 0.694 -1.113 0.092
C -0.811 -1.323 0.215
C -1.506 -0.111 0.760
C -0.930 1.091 0.861
C 0.461 1.357 0.402
Br 1.617 1.581 1.988
H -0.532 0.359 -1.843
H 0.866 -0.162 -2.495
H 2.095 0.385 -0.567
H 1.139 -1.893 -0.528
H 1.154 -1.180 1.080
H -1.018 -2.179 0.860
H -1.247 -1.579 -0.756
H -2.533 -0.227 1.084
H -1.476 1.922 1.286
H 0.540 2.315 -0.101

18
N[C@@H]1CCC=C[C@H]1Br conformer 4, 2.83 kcal/mol
N -0.568 1.633 -1.594
C 0.081 0.735 -0.652
C -0.153 -0.752 -0.926
C 0.661 -1.624 0.021
C 0.482 -1.177 1.440
C -0.009 0.020 1.771
C -0.388 1.055 0.760
Br 0.353 2.778 1.341
H -1.555 1.415 -1.661
H -0.179 1.513 -2.520
H 1.155 0.929 -0.696
H -1.218 -0.970 -0.803
H 0.104 -0.963 -1.965
H 0.368 -2.670 -0.075
H 1.721 -1.579 -0.246
H 0.751 -1.866 2.230
H -0.145 0.287 2.810
H -1.463 1.236 0.766

N[C@@H]1CCC=C[C@@H]1C1CCC1

1: H12-N1-C2-C3 63°; C6-C7-C8-C9 68° | 0.00
2: H12-N1-C2-C3 179°; C6-C7-C8-C9 158° | 0.64
3: H12-N1-C2-C3 -171°; C6-C7-C8-C9 -43° | 1.08
4: H12-N1-C2-C3 64°; C6-C7-C8-C9 171° | 1.23
5: H12-N1-C2-C3 -60°; C6-C7-C8-C9 -52° | 1.33

N[C@@H]1CCC=C[C@H]1C1CCC1

1: H12-N1-C2-C3 -175°; C6-C7-C8-C9 -60° | 0.00
2: H12-N1-C2-C3 66°; C6-C7-C8-C9 -169° | 0.36
3: H12-N1-C2-C3 63°; C6-C7-C8-C9 52° | 1.20
4: H12-N1-C2-C3 71°; C6-C7-C8-C9 51° | 1.43
5: H12-N1-C2-C3 72°; C6-C7-C8-C9 -165° | 1.65